## Vibrations of Nc1nc(C#CCl)c(/C=N/O)c(S)c1Cl, C8H5Cl2N3OS, computed (isolated molecules, harmonic)

Harmonic vibrations (cm^-1): 37, 50, 67, 96, 114, 150, 185, 229, 231, 268, 280, 291, 294, 324, 358, 362, 374, 386, 423, 440, 462, 468, 497, 548, 607, 625, 662, 705, 779, 780, 888, 951, 978, 1005, 1043, 1104, 1116, 1205, 1302, 1320, 1352, 1426, 1441, 1489, 1561, 1587, 1648, 1667, 2281, 2570, 3146, 3601, 3731, 3838
Zero-point energy: 3.307 eV
Entropy at 298.15 K (vibrations below 60 cm^-1 counted as 60): 518.2 J/(mol K)
Rotational constants (GHz): 0.567, 0.262, 0.179